# Geometry, calculated (isolated molecules, Å, at the energy minimum)

31
C9H12N4O4S2
N -2.936 -1.290 -2.521
H -4.900 -2.092 -2.394
O 1.745 1.544 0.695
H 3.369 1.960 1.896
O -4.337 -0.754 -0.895
C 1.632 -1.546 -1.331
H 2.413 -0.790 1.894
H -0.839 1.464 -0.265
C 2.570 1.219 1.847
C 3.286 -0.152 0.199
C -4.110 -1.465 -2.026
C 0.948 -0.383 -0.629
H 1.038 -2.453 -1.253
C 2.074 0.632 -0.331
H -1.026 1.893 1.437
C -0.573 -0.187 1.163
H 2.307 1.178 -1.246
H 4.221 0.337 -0.068
N -2.300 -0.378 -1.665
N 3.114 -0.096 1.652
O -3.454 0.330 1.775
S 3.231 -1.812 -0.492
H 0.200 0.052 -1.293
H -0.983 -0.577 2.091
N 0.353 -0.856 0.609
O -3.487 2.268 0.223
H 1.803 -1.316 -2.381
C -3.164 -0.111 -0.749
H 1.955 1.270 2.742
C -1.192 1.107 0.696
S -2.958 1.006 0.621

Structure: O=S(=O)(C/C=N\[C@@H]1CS[C@@H]2NCO[C@H]12)c1nnco1

26
C9H10N2O4S
C -1.131 -0.565 -0.408
H 2.662 -1.411 0.774
O -2.967 -0.601 -2.249
N 2.305 -1.465 2.796
S -1.565 -0.349 -2.101
H -2.483 -0.430 2.680
C 0.549 -0.997 1.257
H 1.942 3.256 -0.427
C -0.426 -0.832 2.248
O 1.824 2.714 -1.210
H -1.942 1.941 -1.662
C 1.941 -1.310 1.582
N 0.448 2.487 -1.221
C -1.316 1.403 -2.370
O 3.667 -1.752 2.865
C -1.739 -0.544 1.906
H -0.140 -0.937 3.285
C 0.188 -0.861 -0.081
O -0.600 -1.040 -2.905
H 0.850 1.419 -2.940
C -2.104 -0.406 0.569
H -1.683 1.558 -3.386
H 0.917 -0.997 -0.868
C 0.115 1.778 -2.226
H 3.813 -1.862 3.808
H -3.125 -0.197 0.282

Structure: O=S(=O)(C/C=N/O)c1cccc(/C=N/O)c1

26
C9H10N2O4S
H 1.299 -2.923 -1.157
C -0.260 -1.673 -1.918
N -1.695 0.649 2.156
C 0.814 0.318 -0.309
C 2.578 -1.102 0.558
H 3.663 -3.878 0.440
H -0.982 2.582 2.047
C -0.302 0.568 -1.093
O -0.071 3.109 -0.603
C -1.580 1.792 1.604
O -0.979 0.605 3.352
C 0.855 -1.944 -1.133
H -2.794 2.947 0.256
H -0.668 -2.450 -2.549
O 2.997 -3.260 0.131
O -1.796 2.357 -2.242
H -1.145 -0.287 3.665
H -1.711 -0.189 -2.521
C 1.409 -0.948 -0.315
H -2.913 1.178 0.047
C -0.853 -0.417 -1.905
C -2.248 2.003 0.293
N 3.343 -2.096 0.819
S -1.056 2.159 -1.032
H 2.871 -0.216 1.109
H 1.226 1.114 0.297

Structure: O=S(=O)(C/C=N/O)c1cccc(/C=N\O)c1

26
C10H11NO2S2
H 1.330 1.470 -0.216
H -1.632 1.782 4.747
C 0.102 0.745 2.025
C -0.187 1.017 3.358
S 1.779 -0.861 -2.282
S -0.870 -2.360 -2.527
H 0.546 0.790 4.119
C -1.412 1.570 3.711
H 0.609 -2.067 -0.558
C -0.845 1.025 1.039
O 2.050 -1.161 -3.655
H -0.059 0.504 -2.808
C 0.621 -3.371 -2.369
C -2.361 1.834 2.727
O 2.850 -0.756 -1.332
N -0.617 0.752 -0.330
H -2.818 1.727 0.622
H -3.319 2.253 2.998
C -2.087 1.546 1.397
H 1.499 1.380 -2.705
C 0.655 -2.079 -1.638
C 0.533 1.016 -0.807
H 1.221 -3.438 -3.266
H 1.047 0.295 1.751
C 0.844 0.655 -2.223
H 0.522 -4.268 -1.776

Structure: O=S(=O)(C/C=N/c1ccccc1)[C@@H]1CS1

26
C10H11NO2S2
O 3.382 -0.317 -0.771
C -1.312 0.598 1.001
C -2.727 2.026 -0.931
H 2.646 -2.038 -2.363
C -2.868 0.645 -0.837
C 0.629 -0.227 1.994
H -3.273 2.578 -1.682
H 0.885 -2.655 0.104
C -1.889 2.693 -0.044
C -2.178 -0.068 0.135
N -0.641 -0.148 1.997
C 1.571 0.348 0.972
C -1.180 1.984 0.919
C 1.728 -2.430 -1.948
H -0.535 2.499 1.619
H 2.318 0.990 1.443
H -3.524 0.120 -1.517
H -2.294 -1.139 0.226
S 2.557 -0.931 0.223
O 3.138 -1.720 1.271
S 0.359 -1.250 -1.880
C 1.364 -1.971 -0.584
H 1.095 -0.798 2.793
H 1.072 0.888 0.172
H -1.783 3.767 -0.101
H 1.463 -3.443 -2.212

Structure: O=S(=O)(C/C=N\c1ccccc1)[C@@H]1CS1

35
C9H12ClF5O4S4
H -0.228 2.655 -2.842
H 2.519 -1.673 -2.232
H -1.438 0.146 -0.514
F 5.030 -2.260 -2.359
O -0.610 3.456 0.042
C -2.704 -0.234 2.015
F -2.210 2.493 2.680
Cl 1.652 1.965 -1.605
O -2.433 2.628 -1.438
H -3.529 0.734 0.261
C -0.046 1.927 -2.055
S -1.902 -1.745 1.423
C -3.106 2.208 1.704
H 2.844 -3.172 -1.348
F 5.009 -2.242 -0.204
H -3.717 -0.549 2.261
O 0.363 -3.338 -0.057
S 0.513 -1.921 -0.198
H 0.421 -1.541 2.123
S 0.020 0.632 1.287
C -1.414 0.947 0.224
H -3.181 3.068 1.043
C 2.939 -2.088 -1.318
H -0.318 0.925 -2.379
C 4.406 -1.753 -1.295
H -2.221 0.089 2.934
F -4.312 2.030 2.308
F 4.612 -0.430 -1.299
H 2.311 -0.425 -0.068
S -1.186 2.423 -0.758
C -0.176 -1.157 1.294
O -0.025 -1.262 -1.358
C -2.741 0.913 0.994
C 2.239 -1.510 -0.096
H 2.620 -1.943 0.828

Structure: O=S(=O)(CCC(F)(F)F)[C@@H]1SC[C@@H](C(F)F)[C@@H](S(=O)(=O)CCl)S1